## Enthalpies of isomers, calculated (gas phase, 298.15 K)

### C13H29NSi (±0.2 kcal/mol)

isomer	ΔH relative to the lowest isomer listed (kcal/mol)
CN1C[C@H](C(C)(C)C)C[C@H]([Si](C)(C)C)C1	0.0
CN1C[C@H](C(C)(C)C)C[C@@H]([Si](C)(C)C)C1	1.3

### C13H21N2P (±0.7 kcal/mol)

isomer	ΔH relative to the lowest isomer listed (kcal/mol)
CP(C)N1CNC[C@H](Cc2ccccc2)C1	0.0
CP(C)[C@H]1CC[C@@H](NCc2ccccc2)N1	9.3

### C13H18O (±0.2 kcal/mol)

isomer	ΔH relative to the lowest isomer listed (kcal/mol)
C=CC[C@@H]1CC[C@@H](c2ccco2)CC1	0.0
C=CC[C@@H]1CC[C@H](c2ccco2)CC1	2.1

### C11H16O2S2 (±0.7 kcal/mol)

isomer	ΔH relative to the lowest isomer listed (kcal/mol)
CC(C)(C)c1ccc(S(C)(=O)=O)c(S)c1	0.0
CC(C)(C)c1cc(S)cc(S(C)(=O)=O)c1	0.4
CCc1c(C)ccc(S(C)(=O)=O)c1SC	4.0
CC(C)(C)c1ccc(S(C)(=O)=O)cc1S	4.7